Bond strengths, calculated (gas phase, 298.15 K, machine-learned potential, ±2 kJ/mol)

O=C(C=CCO)C1CO1

bond,radicals formed,bond dissociation enthalpy (kJ/mol)
C-H,O=C([C]=CCO)C1CO1 + [H] (hydrogen atom),459.3
C-H,O=C(C=[C]CO)C1CO1 + [H] (hydrogen atom),445.2
O-H,[O]CC=CC(=O)C1CO1 + [H] (hydrogen atom),441.3
C-H,O=C(C=CCO)C1[CH]O1 + [H] (hydrogen atom),434.5
C-C,[CH]=CC(=O)C1CO1 + [CH2]O,415.7
C-C,O=[C]C1CO1 + [CH]=CCO,412.7
C-H,O=C(C=CCO)[C]1CO1 + [H] (hydrogen atom),407.1
C-C,O=[C]C=CCO + [CH]1CO1,370.5
C-O,[CH2]C=CC(=O)C1CO1 + [OH] (hydroxyl radical),324.6
C-H,O=C(C=C[CH]O)C1CO1 + [H] (hydrogen atom),279.1

O=C(O)c1nc(O)co1

bond,radicals formed,bond dissociation enthalpy (kJ/mol)
C-H,O=C(O)c1nc(O)[c]o1 + [H] (hydrogen atom),517.2
C-O,O=C(O)c1n[c]co1 + [OH] (hydroxyl radical),493.9
O-H,[O]C(=O)c1nc(O)co1 + [H] (hydrogen atom),465.0
C-O,O=[C]c1nc(O)co1 + [OH] (hydroxyl radical),456.8
C-C,O=[C]O + Oc1co[c]n1,452.2
O-H,[O]c1coc(C(=O)O)n1 + [H] (hydrogen atom),356.7

CCCC(=O)CN

bond,radicals formed,bond dissociation enthalpy (kJ/mol)
C-H,[CH2]CCC(=O)CN + [H] (hydrogen atom),425.6
N-H,CCCC(=O)C[NH] + [H] (hydrogen atom),419.4
C-H,C[CH]CC(=O)CN + [H] (hydrogen atom),412.6
C-H,CC[CH]C(=O)CN + [H] (hydrogen atom),385.2
C-C,[CH3] (methyl radical) + [CH2]CC(=O)CN,374.9
C-C,[CH2]CC + NC[C]=O,349.8
C-C,[CH2]C (ethyl radical) + [CH2]C(=O)CN,349.4
C-N,[CH2]C(=O)CCC + [NH2] (amino radical),337.8
C-C,CCC[C]=O + [CH2]N,322.4
C-H,CCCC(=O)[CH]N + [H] (hydrogen atom),320.3

CCNC(=O)CS

bond,radicals formed,bond dissociation enthalpy (kJ/mol)
N-H,CC[N]C(=O)CS + [H] (hydrogen atom),454.0
C-H,[CH2]CNC(=O)CS + [H] (hydrogen atom),428.0
C-N,CC[NH] + O=[C]CS,410.4
C-N,[CH2]C (ethyl radical) + [NH]C(=O)CS,407.9
C-H,C[CH]NC(=O)CS + [H] (hydrogen atom),388.2
C-H,CCNC(=O)[CH]S + [H] (hydrogen atom),369.5
S-H,CCNC(=O)C[S] + [H] (hydrogen atom),363.5
C-C,[CH3] (methyl radical) + [CH2]NC(=O)CS,349.7
C-C,CCN[C]=O + [CH2]S,342.7
C-S,[CH2]C(=O)NCC + [SH] (sulfanyl radical),300.3

CCBOC(F)(F)F

bond,radicals formed,bond dissociation enthalpy (kJ/mol)
B-O,[BH]CC + [O]C(F)(F)F,630.8
C-F,CCBO[C](F)F + [F] (fluorine atom),536.2
B-H,CC[B]OC(F)(F)F + [H] (hydrogen atom),446.0
C-B,[CH2]C (ethyl radical) + [BH]OC(F)(F)F,442.9
C-H,[CH2]CBOC(F)(F)F + [H] (hydrogen atom),415.8
C-O,CCB[O] + F[C](F)F,405.8
C-H,C[CH]BOC(F)(F)F + [H] (hydrogen atom),380.1
C-C,[CH3] (methyl radical) + [CH2]BOC(F)(F)F,345.9

NCc1cccnc1N

bond,radicals formed,bond dissociation enthalpy (kJ/mol)
C-H,NCc1c[c]cnc1N + [H] (hydrogen atom),478.3
C-H,NCc1[c]ccnc1N + [H] (hydrogen atom),468.2
C-N,NCc1[c]nccc1 + [NH2] (amino radical),449.7
C-H,NCc1cc[c]nc1N + [H] (hydrogen atom),449.4
N-H,[NH]Cc1cccnc1N + [H] (hydrogen atom),424.7
C-C,[CH2]N + Nc1[c]cccn1,412.8
N-H,[NH]c1ncccc1CN + [H] (hydrogen atom),402.0
C-H,N[CH]c1cccnc1N + [H] (hydrogen atom),348.5
C-N,[NH2] (amino radical) + [CH2]c1cccnc1N,315.9

COC(O)CC1CCC1

bond,radicals formed,bond dissociation enthalpy (kJ/mol)
O-H,COC([O])CC1CCC1 + [H] (hydrogen atom),441.2
C-H,COC(O)CC1[CH]CC1 + [H] (hydrogen atom),421.0
C-H,COC(O)CC1C[CH]C1 + [H] (hydrogen atom),418.8
C-H,COC(O)[CH]C1CCC1 + [H] (hydrogen atom),417.0
C-O,CO[CH]CC1CCC1 + [OH] (hydroxyl radical),415.6
C-H,COC(O)C[C]1CCC1 + [H] (hydrogen atom),409.6
C-H,[CH2]OC(O)CC1CCC1 + [H] (hydrogen atom),406.7
C-H,CO[C](O)CC1CCC1 + [H] (hydrogen atom),404.7
C-C,[CH2]C(O)OC + [CH]1CCC1,383.7
C-O,C[O] (methoxy radical) + O[CH]CC1CCC1,381.2
C-C,CO[CH]O + [CH2]C1CCC1,370.2
C-O,[CH3] (methyl radical) + [O]C(O)CC1CCC1,348.0